Computed heats of reaction (isolated molecules, 298.15 K, ±0.7 kcal/mol)

{"reaction": "C[Si](C)(C)COCC(N)=O + methane, C ⇌ CCOC[Si](C)(C)C + formamide, NC=O", "type": "exchange of groups with methane", "delta_h_kcal_per_mol": 8.4, "delta_g_kcal_per_mol": 6.0}
{"reaction": "C[Si](C)(C)COCC(N)=O + methane, C ⇌ acetamide, CC(N)=O + COC[Si](C)(C)C", "type": "exchange of groups with methane", "delta_h_kcal_per_mol": 5.9, "delta_g_kcal_per_mol": 2.3}
{"reaction": "C[Si](C)(C)COCC(N)=O + chlorine, ClCl ⇌ C[Si](C)(C)C(Cl)OCC(N)=O + hydrogen chloride, Cl", "type": "chlorination of a saturated carbon", "delta_h_kcal_per_mol": -33.4, "delta_g_kcal_per_mol": -32.5}
{"reaction": "C[Si](C)(C)COCC(N)=O + chlorine, ClCl ⇌ C[Si](C)(C)COC(Cl)C(N)=O + hydrogen chloride, Cl", "type": "chlorination of a saturated carbon", "delta_h_kcal_per_mol": -30.5, "delta_g_kcal_per_mol": -29.5}